Heats of reaction, computed (isolated molecules, 298.15 K, ±3 to 5 kJ/mol)

reaction: type | heat of reaction (kJ/mol)
- N=C(N)Cc1ccc(N)cc1 + ClCl (chlorine) → N=C(N)Cc1ccc(N)c(Cl)c1 + Cl (hydrogen chloride): chlorination of the aromatic ring | -127.1
- N=C(N)Cc1ccc(N)cc1 + O[N+](=O)[O-] (nitric acid) → N=C(N)Cc1ccc(N)c([N+](=O)[O-])c1 + O (water): nitration of the aromatic ring with nitric acid | -134.0
- NC(=O)c1ccc2c(N)c[nH]c2c1 + C (methane) → Cc1ccc2c(N)c[nH]c2c1 + NC=O (formamide): exchange of groups with methane | 40.8
- NC(=O)c1ccc2c(N)c[nH]c2c1 + O[N+](=O)[O-] (nitric acid) → NC(=O)c1cc([N+](=O)[O-])c2c(N)c[nH]c2c1 + O (water): nitration of the aromatic ring with nitric acid | -125.9
- C=CCC(=O)c1cccc(-c2ccccc2)c1 + NO (hydroxylamine) → C=CCC(=NO)c1cccc(-c2ccccc2)c1 + O (water): oxime formation | -44.9
- C=CCC(=O)c1cccc(-c2ccccc2)c1 + O (water) → CC(O)CC(=O)c1cccc(-c2ccccc2)c1: addition of water to the C=C bond | -65.8
- OCCCc1cccc(Cl)c1 + O[N+](=O)[O-] (nitric acid) → O=[N+]([O-])c1cc(Cl)cc(CCCO)c1 + O (water): nitration of the aromatic ring with nitric acid | -124.2
- OCCCc1cccc(Cl)c1 + O[N+](=O)[O-] (nitric acid) → O=[N+]([O-])c1ccc(CCCO)cc1Cl + O (water): nitration of the aromatic ring with nitric acid | -99.6
- CS(=O)(=O)c1c(F)cnc(C(=O)Nc2ccccn2)c1C(N)=O + O (water) → CS(=O)(=O)c1c(F)cnc(C(=O)Nc2ccccn2)c1C(=O)O + N (ammonia): hydrolysis of the C(=O)-N bond | 14.0
- CS(=O)(=O)c1c(F)cnc(C(=O)Nc2ccccn2)c1C(N)=O + O[N+](=O)[O-] (nitric acid) → CS(=O)(=O)c1c(F)cnc(C(=O)Nc2ccc([N+](=O)[O-])cn2)c1C(N)=O + O (water): nitration of the aromatic ring with nitric acid | -120.2
- CN(CB(O)O)[N+](=O)[O-] + ClCl (chlorine) → O=[N+]([O-])N(CCl)CB(O)O + Cl (hydrogen chloride): chlorination of a saturated carbon | -122.3
- CN(CB(O)O)[N+](=O)[O-] + ClCl (chlorine) → CN(C(Cl)B(O)O)[N+](=O)[O-] + Cl (hydrogen chloride): chlorination of a saturated carbon | -121.6
- C=Cc1cccc(OCO)c1 + O (water) → OCCc1cccc(OCO)c1: addition of water to the C=C bond | -31.8
- C=Cc1cccc(OCO)c1 + O[N+](=O)[O-] (nitric acid) → C=Cc1cc(OCO)cc([N+](=O)[O-])c1 + O (water): nitration of the aromatic ring with nitric acid | -126.9
- CCOC(Oc1nccc(Cl)n1)c1c(F)ccc(F)c1O + O[N+](=O)[O-] (nitric acid) → CCOC(Oc1nccc(Cl)n1)c1c(O)c(F)cc([N+](=O)[O-])c1F + O (water): nitration of the aromatic ring with nitric acid | -98.6
- CCOC(Oc1nccc(Cl)n1)c1c(F)ccc(F)c1O + ClCl (chlorine) → Oc1c(F)ccc(F)c1C(OCCCl)Oc1nccc(Cl)n1 + Cl (hydrogen chloride): chlorination of a saturated carbon | -112.5